**Bond strengths, computed (gas phase, 298.15 K, some bonds left out, ±0.03 eV)**

**CS(=O)(=O)c1cc2c(C=NC3CCNC3)cncc2[nH]1**

bond,radicals formed,bond dissociation enthalpy (eV)
C-S,[CH3] (methyl radical) + O=[S](=O)c1cc2c(C=NC3CCNC3)cncc2[nH]1,3.138
C-N,CS(=O)(=O)c1cc2c(C=[N])cncc2[nH]1 + [CH]1CCNC1,3.337
C-H,CS(=O)(=O)c1cc2c(C=N[C]3CCNC3)cncc2[nH]1 + [H] (hydrogen atom),3.416
C-S,C[S](=O)=O + [c]1cc2c(C=NC3CCNC3)cncc2[nH]1,3.806
C-H,CS(=O)(=O)c1cc2c(C=NC3[CH]NCC3)cncc2[nH]1 + [H] (hydrogen atom),3.879
C-H,CS(=O)(=O)c1cc2c(C=NC3C[CH]NC3)cncc2[nH]1 + [H] (hydrogen atom),3.939
N-H,CS(=O)(=O)c1cc2c(C=NC3CC[N]C3)cncc2[nH]1 + [H] (hydrogen atom),3.960
N-H,CS(=O)(=O)C1=Cc2c(C=NC3CCNC3)cncc2[N]1 + [H] (hydrogen atom),4.178
C-H,CS(=O)(=O)c1cc2c([C]=NC3CCNC3)cncc2[nH]1 + [H] (hydrogen atom),4.259
C-H,CS(=O)(=O)c1cc2c(C=NC3[CH]CNC3)cncc2[nH]1 + [H] (hydrogen atom),4.278
C-H,[CH2]S(=O)(=O)c1cc2c(C=NC3CCNC3)cncc2[nH]1 + [H] (hydrogen atom),4.506
C-H,CS(=O)(=O)c1cc2c(C=NC3CCNC3)cn[c]c2[nH]1 + [H] (hydrogen atom),4.623
C-H,CS(=O)(=O)c1cc2c(C=NC3CCNC3)[c]ncc2[nH]1 + [H] (hydrogen atom),4.689
C-C,CS(=O)(=O)c1cc2[c]cncc2[nH]1 + [CH]=NC1CCNC1,4.702
C-H,CS(=O)(=O)c1[c]c2c(C=NC3CCNC3)cncc2[nH]1 + [H] (hydrogen atom),5.217

**CS(=O)(=O)c1cc2ccccc2cc1Sc1cnncc1CN**

bond,radicals formed,bond dissociation enthalpy (eV)
C-S,[CH3] (methyl radical) + NCc1cnncc1Sc1cc2ccccc2cc1[S](=O)=O,3.162
C-N,[CH2]c1cnncc1Sc1cc2ccccc2cc1S(C)(=O)=O + [NH2] (amino radical),3.243
C-H,CS(=O)(=O)c1cc2ccccc2cc1Sc1cnncc1[CH]N + [H] (hydrogen atom),3.363
C-S,CS(=O)(=O)c1cc2ccccc2cc1[S] + NCc1[c]cnnc1,3.545
C-S,C[S](=O)=O + NCc1cnncc1Sc1[c]cc2ccccc2c1,3.611
C-S,CS(=O)(=O)c1[c]cc2ccccc2c1 + NCc1cnncc1[S],3.664
C-C,CS(=O)(=O)c1cc2ccccc2cc1Sc1[c]cnnc1 + [CH2]N,4.216
N-H,CS(=O)(=O)c1cc2ccccc2cc1Sc1cnncc1C[NH] + [H] (hydrogen atom),4.377
C-H,[CH2]S(=O)(=O)c1cc2ccccc2cc1Sc1cnncc1CN + [H] (hydrogen atom),4.496
C-H,CS(=O)(=O)c1cc2ccccc2cc1Sc1cnn[c]c1CN + [H] (hydrogen atom),4.675
C-H,CS(=O)(=O)c1cc2ccccc2cc1Sc1[c]nncc1CN + [H] (hydrogen atom),4.683
C-H,CS(=O)(=O)c1cc2cc[c]cc2cc1Sc1cnncc1CN + [H] (hydrogen atom),4.907
C-H,CS(=O)(=O)c1cc2c[c]ccc2cc1Sc1cnncc1CN + [H] (hydrogen atom),4.911
C-H,CS(=O)(=O)c1cc2ccc[c]c2cc1Sc1cnncc1CN + [H] (hydrogen atom),4.933
C-H,CS(=O)(=O)c1cc2ccccc2[c]c1Sc1cnncc1CN + [H] (hydrogen atom),4.938
C-H,CS(=O)(=O)c1cc2[c]cccc2cc1Sc1cnncc1CN + [H] (hydrogen atom),4.940
C-H,CS(=O)(=O)c1[c]c2ccccc2cc1Sc1cnncc1CN + [H] (hydrogen atom),4.983

**CS(=O)(=O)c1cc2nccnc2cn1**

bond,radicals formed,bond dissociation enthalpy (eV)
C-S,[CH3] (methyl radical) + O=[S](=O)c1cc2nccnc2cn1,3.185
C-S,C[S](=O)=O + [c]1cc2nccnc2cn1,3.365
C-H,[CH2]S(=O)(=O)c1cc2nccnc2cn1 + [H] (hydrogen atom),4.541
C-H,CS(=O)(=O)c1cc2n[c]cnc2cn1 + [H] (hydrogen atom),4.636
C-H,CS(=O)(=O)c1cc2nc[c]nc2cn1 + [H] (hydrogen atom),4.652
C-H,CS(=O)(=O)c1cc2nccnc2[c]n1 + [H] (hydrogen atom),4.726
C-H,CS(=O)(=O)c1[c]c2nccnc2cn1 + [H] (hydrogen atom),5.091

**CS(=O)(=O)c1cc2nnccc2nn1**

bond,radicals formed,bond dissociation enthalpy (eV)
C-S,[CH3] (methyl radical) + O=[S](=O)c1cc2nnccc2nn1,3.228
C-S,C[S](=O)=O + [c]1cc2nnccc2nn1,3.363
C-H,[CH2]S(=O)(=O)c1cc2nnccc2nn1 + [H] (hydrogen atom),4.544
C-H,CS(=O)(=O)c1cc2nn[c]cc2nn1 + [H] (hydrogen atom),4.843
C-H,CS(=O)(=O)c1cc2nnc[c]c2nn1 + [H] (hydrogen atom),4.954
C-H,CS(=O)(=O)c1[c]c2nnccc2nn1 + [H] (hydrogen atom),5.058

**CS(=O)(=O)c1ccc(C=Cc2cn[nH]c2)nn1**

bond,radicals formed,bond dissociation enthalpy (eV)
C-S,[CH3] (methyl radical) + O=[S](=O)c1ccc(C=Cc2cn[nH]c2)nn1,3.204
C-S,C[S](=O)=O + [c]1ccc(C=Cc2cn[nH]c2)nn1,3.368
N-H,CS(=O)(=O)c1ccc(C=CC2=C[N]N=C2)nn1 + [H] (hydrogen atom),4.367
C-H,[CH2]S(=O)(=O)c1ccc(C=Cc2cn[nH]c2)nn1 + [H] (hydrogen atom),4.542
C-H,CS(=O)(=O)c1ccc(C=[C]c2cn[nH]c2)nn1 + [H] (hydrogen atom),4.595
C-H,CS(=O)(=O)c1ccc([C]=Cc2cn[nH]c2)nn1 + [H] (hydrogen atom),4.725
C-H,CS(=O)(=O)c1c[c]c(C=Cc2cn[nH]c2)nn1 + [H] (hydrogen atom),4.824
C-H,CS(=O)(=O)c1[c]cc(C=Cc2cn[nH]c2)nn1 + [H] (hydrogen atom),4.946
C-H,CS(=O)(=O)c1ccc(C=Cc2[c]n[nH]c2)nn1 + [H] (hydrogen atom),5.075
C-C,CS(=O)(=O)c1cc[c]nn1 + [CH]=Cc1cn[nH]c1,5.107
C-H,CS(=O)(=O)c1ccc(C=Cc2[c][nH]nc2)nn1 + [H] (hydrogen atom),5.206
C-C,[CH]=Cc1ccc(S(C)(=O)=O)nn1 + [c]1cn[nH]c1,5.459

**CS(=O)(=O)c1ccc(C=NO)cn1**

bond,radicals formed,bond dissociation enthalpy (eV)
N-O,CS(=O)(=O)c1ccc(C=[N])cn1 + [OH] (hydroxyl radical),2.772
C-S,[CH3] (methyl radical) + O=[S](=O)c1ccc(C=NO)cn1,3.169
C-S,C[S](=O)=O + ON=Cc1cc[c]nc1,3.315
O-H,CS(=O)(=O)c1ccc(C=N[O])cn1 + [H] (hydrogen atom),3.624
C-H,[CH2]S(=O)(=O)c1ccc(C=NO)cn1 + [H] (hydrogen atom),4.542
C-H,CS(=O)(=O)c1ccc(C=NO)[c]n1 + [H] (hydrogen atom),4.707
C-C,CS(=O)(=O)c1cc[c]cn1 + [CH]=NO,4.887
C-H,CS(=O)(=O)c1c[c]c(C=NO)cn1 + [H] (hydrogen atom),4.915
C-H,CS(=O)(=O)c1[c]cc(C=NO)cn1 + [H] (hydrogen atom),5.025

**CS(=O)(=O)c1ccc(NCc2ccnnc2Cl)nc1C(F)(F)F**

bond,radicals formed,bond dissociation enthalpy (eV)
C-S,[CH3] (methyl radical) + O=[S](=O)c1ccc(NCc2ccnnc2Cl)nc1C(F)(F)F,3.121
C-N,CS(=O)(=O)c1ccc([NH])nc1C(F)(F)F + [CH2]c1ccnnc1Cl,3.144
C-S,C[S](=O)=O + FC(F)(F)c1[c]ccc(NCc2ccnnc2Cl)n1,3.424
C-H,CS(=O)(=O)c1ccc(N[CH]c2ccnnc2Cl)nc1C(F)(F)F + [H] (hydrogen atom),3.609
C-Cl,CS(=O)(=O)c1ccc(NCc2[c]nncc2)nc1C(F)(F)F + [Cl] (chlorine atom),4.064
C-C,[CH2]Nc1ccc(S(C)(=O)=O)c(C(F)(F)F)n1 + Clc1[c]ccnn1,4.247
N-H,CS(=O)(=O)c1ccc([N]Cc2ccnnc2Cl)nc1C(F)(F)F + [H] (hydrogen atom),4.294
C-C,CS(=O)(=O)c1[c]nc(NCc2ccnnc2Cl)cc1 + F[C](F)F,4.344
C-H,[CH2]S(=O)(=O)c1ccc(NCc2ccnnc2Cl)nc1C(F)(F)F + [H] (hydrogen atom),4.506
C-N,CS(=O)(=O)c1cc[c]nc1C(F)(F)F + [NH]Cc1ccnnc1Cl,4.649
C-H,CS(=O)(=O)c1ccc(NCc2c[c]nnc2Cl)nc1C(F)(F)F + [H] (hydrogen atom),4.771
C-H,CS(=O)(=O)c1ccc(NCc2[c]cnnc2Cl)nc1C(F)(F)F + [H] (hydrogen atom),4.921
C-H,CS(=O)(=O)c1c[c]c(NCc2ccnnc2Cl)nc1C(F)(F)F + [H] (hydrogen atom),4.953
C-H,CS(=O)(=O)c1[c]cc(NCc2ccnnc2Cl)nc1C(F)(F)F + [H] (hydrogen atom),4.977
C-F,CS(=O)(=O)c1ccc(NCc2ccnnc2Cl)nc1[C](F)F + [F] (fluorine atom),5.085